Computed heats of reaction (isolated molecules, 298.15 K, ±0.8 kcal/mol)

reaction	reaction enthalpy (kcal/mol)
FC(F)(F)C1CCCC(S)O1 + C (methane) = CC1CCCC(S)O1 + FC(F)F (fluoroform)	5.2
O=C1NC(c2ccccc2)C1c1ccncc1 + ClCl (chlorine) = O=C1NC(Cl)(c2ccccc2)C1c1ccncc1 + Cl (hydrogen chloride)	-30.4
C=COC(C=O)C=CC#CC + OO (hydrogen peroxide) = C=COC(C=CC#CC)C(=O)O + O (water)	-86.8
CS(=O)(=O)c1ccc(Nc2nn[nH]c2C(N)F)nn1 + ClCl (chlorine) = NC(F)c1[nH]nnc1Nc1ccc(S(=O)(=O)CCl)nn1 + Cl (hydrogen chloride)	-24.1
Fc1cccnc1Cc1ccccc1 + ClCl (chlorine) = Fc1cccnc1Cc1ccccc1Cl + Cl (hydrogen chloride)	-28.9
COC(=O)C=C=CCS + C (methane) = CC=C=CCS + COC=O (methyl formate)	9.0
CC(C)(C)C(N)C(=O)OCCN + O (water) = CC(C)(C)C(N)C(=O)O + NCCO (ethanolamine)	3.5
C#Cc1ccccc1C=Nc1csnn1 + ClCl (chlorine) = C#Cc1ccc(Cl)cc1C=Nc1csnn1 + Cl (hydrogen chloride)	-28.9